Isomers (calculated, isolated molecules, 298.15 K)

C9H14F3O2PS (±0.3 kcal/mol):

{"isomer": "CP(C)[C@@H]1C[C@@H](OC(F)(F)F)[C@H](C=O)[C@H]1S", "enthalpy_above_the_lowest_of_these_kcal_per_mol": 0.0}
{"isomer": "CP(C)[C@@H]1C[C@@H](OC(F)(F)F)[C@@H](C=O)[C@H]1S", "enthalpy_above_the_lowest_of_these_kcal_per_mol": 1.6}
{"isomer": "CP(C)[C@@H]1C[C@H](OC(F)(F)F)[C@@H](C=O)[C@@H]1S", "enthalpy_above_the_lowest_of_these_kcal_per_mol": 1.1}
{"isomer": "CP(C)[C@@H]1C[C@H](OC(F)(F)F)[C@@H](C=O)[C@H]1S", "enthalpy_above_the_lowest_of_these_kcal_per_mol": 0.5}

C18H32NOPS2 (±0.3 kcal/mol):

{"isomer": "CC(C)C[P@@](C)[C@H]1CC[C@@H]2CC[C@@H](NC(=O)[C@H]3CCSC3)S[C@@H]21", "enthalpy_above_the_lowest_of_these_kcal_per_mol": 1.4}
{"isomer": "CC(C)C[P@@](C)[C@@H]1CC[C@@H]2CC[C@H](NC(=O)[C@@H]3CCSC3)S[C@H]21", "enthalpy_above_the_lowest_of_these_kcal_per_mol": 0.0}
{"isomer": "CC(C)C[P@@](C)[C@@H]1CC[C@@H]2CC[C@@H](NC(=O)[C@@H]3CCSC3)S[C@@H]21", "enthalpy_above_the_lowest_of_these_kcal_per_mol": 3.3}
{"isomer": "CC(C)C[P@@](C)[C@@H]1CC[C@H]2CC[C@H](NC(=O)[C@H]3CCSC3)S[C@H]21", "enthalpy_above_the_lowest_of_these_kcal_per_mol": 2.8}

C6H9F2NS (±0.5 kcal/mol):

{"isomer": "C=C[C@@H](N/C=C\\S)C(F)F", "enthalpy_above_the_lowest_of_these_kcal_per_mol": 0.0}
{"isomer": "C=C[C@@H](N)S/C=C\\C(F)F", "enthalpy_above_the_lowest_of_these_kcal_per_mol": 0.9}
{"isomer": "C=C[C@@H](S)N/C=C/C(F)F", "enthalpy_above_the_lowest_of_these_kcal_per_mol": 0.3}

C12H18N4OS (±0.3 kcal/mol):

{"isomer": "C[C@@]12O[C@@H]1CCCN2[C@@H](CN)c1nnccc1S", "enthalpy_above_the_lowest_of_these_kcal_per_mol": 0.0}
{"isomer": "C[C@@]12O[C@@H]1CCCN2[C@H](CN)c1nnccc1S", "enthalpy_above_the_lowest_of_these_kcal_per_mol": 2.5}

C6H11BO2 (±0.19 kcal/mol):

{"isomer": "OB(O)/C=C/C1CCC1", "enthalpy_above_the_lowest_of_these_kcal_per_mol": 0.0}
{"isomer": "OB(O)/C=C\\C1CCC1", "enthalpy_above_the_lowest_of_these_kcal_per_mol": 1.6}

C12H13NO2 (±0.7 kcal/mol):

{"isomer": "C=C[C@@](O)(Cc1ccc(C#N)cc1)OC", "enthalpy_above_the_lowest_of_these_kcal_per_mol": 18.9}
{"isomer": "N[C@@H](COc1ccccc1)c1ccco1", "enthalpy_above_the_lowest_of_these_kcal_per_mol": 20.7}
{"isomer": "N[C@@](O)(Cc1ccccc1)c1ccco1", "enthalpy_above_the_lowest_of_these_kcal_per_mol": 6.1}
{"isomer": "N#C[C@@](O)(CC1CC1)Oc1ccccc1", "enthalpy_above_the_lowest_of_these_kcal_per_mol": 30.8}
{"isomer": "CC(=O)[C@@](O)(C#N)Cc1ccc(C)cc1", "enthalpy_above_the_lowest_of_these_kcal_per_mol": 1.2}
{"isomer": "C#CC/C(Cc1ccc(OC)cc1)=N/O", "enthalpy_above_the_lowest_of_these_kcal_per_mol": 80.2}
{"isomer": "CC(=O)CC(=C=O)Cc1ccc(N)cc1", "enthalpy_above_the_lowest_of_these_kcal_per_mol": 12.9}
{"isomer": "N#C[C@@](O)(Cc1ccccc1)C[C@@H]1CO1", "enthalpy_above_the_lowest_of_these_kcal_per_mol": 29.5}
{"isomer": "CC(=O)CC[C@@](O)(C#N)c1ccccc1", "enthalpy_above_the_lowest_of_these_kcal_per_mol": 1.3}
{"isomer": "C=CCCC(O)(O)c1ccc(C#N)cc1", "enthalpy_above_the_lowest_of_these_kcal_per_mol": 7.8}
{"isomer": "CC(=O)C[C@@](O)(C#N)Cc1ccccc1", "enthalpy_above_the_lowest_of_these_kcal_per_mol": 0.0}
{"isomer": "C=C(C)CC(O)(O)c1ccc(C#N)cc1", "enthalpy_above_the_lowest_of_these_kcal_per_mol": 4.2}